Calculated vibrations (isolated molecules, harmonic)

C=CC[C@H](C=C)O/C=C\c1cccs1, C12H14OS

Vibrational wavenumbers, cm⁻¹: 15, 31, 57, 70, 73, 100, 105, 182, 199, 220, 247, 314, 355, 402, 429, 442, 517, 542, 546, 606, 634, 660, 701, 709, 741, 759, 794, 846, 870, 898, 916, 919, 938, 942, 953, 959, 1018, 1025, 1039, 1060, 1080, 1093, 1129, 1152, 1167, 1174, 1258, 1271, 1292, 1298, 1315, 1321, 1353, 1380, 1392, 1438, 1458, 1467, 1479, 1481, 1561, 1691, 1694, 1696, 3021, 3035, 3094, 3142, 3142, 3159, 3168, 3175, 3200, 3217, 3236, 3238, 3250, 3256
Zero-point energy: 597.0 kJ/mol
Entropy at 298.15 K (vibrations below 60 cm^-1 counted as 60): 513.7 J/(mol K)
Rotational constants (GHz): 0.987, 0.300, 0.248

CC(C)CNC(=O)[C@H](N)C#N, C7H13N3O

Vibrational wavenumbers, cm⁻¹: 30, 48, 59, 68, 143, 216, 222, 237, 244, 261, 286, 302, 365, 410, 415, 465, 539, 568, 599, 634, 786, 835, 848, 875, 933, 939, 969, 985, 1001, 1102, 1134, 1163, 1189, 1202, 1206, 1256, 1302, 1313, 1344, 1383, 1398, 1403, 1412, 1426, 1479, 1496, 1502, 1512, 1519, 1564, 1670, 1762, 2290, 3024, 3028, 3041, 3053, 3076, 3097, 3103, 3112, 3114, 3118, 3512, 3598, 3616
Zero-point energy: 537.1 kJ/mol
Entropy at 298.15 K (vibrations below 60 cm^-1 counted as 60): 466.9 J/(mol K)
Rotational constants (GHz): 2.570, 0.507, 0.455

C#C[C@H]1C[N@]1CF, C5H6FN

Vibrational wavenumbers, cm⁻¹: 110, 142, 202, 246, 342, 487, 510, 620, 641, 666, 796, 822, 918, 990, 1030, 1107, 1120, 1135, 1158, 1192, 1297, 1306, 1414, 1424, 1505, 1520, 2186, 3083, 3140, 3148, 3173, 3242, 3467
Zero-point energy: 264.0 kJ/mol
Entropy at 298.15 K (vibrations below 60 cm^-1 counted as 60): 342.3 J/(mol K)
Rotational constants (GHz): 7.476, 1.477, 1.425

C#C[C@H]1C[N@@]1CF, C5H6FN

Vibrational wavenumbers, cm⁻¹: 109, 124, 194, 267, 339, 487, 531, 637, 640, 665, 756, 821, 921, 1012, 1035, 1086, 1130, 1136, 1147, 1180, 1306, 1347, 1392, 1424, 1507, 1517, 2178, 3079, 3141, 3142, 3169, 3242, 3465
Zero-point energy: 263.9 kJ/mol
Entropy at 298.15 K (vibrations below 60 cm^-1 counted as 60): 342.4 J/(mol K)
Rotational constants (GHz): 3.820, 2.602, 1.867

CC[C@H](O)Cn1c(S[C@H]2CCCS2)nc2c1C[C@H](C)C2, C15H24N2OS2

Vibrational wavenumbers, cm⁻¹: 29, 35, 39, 60, 65, 74, 88, 108, 112, 152, 169, 175, 201, 224, 240, 251, 261, 268, 304, 306, 331, 340, 369, 387, 400, 446, 462, 491, 543, 555, 571, 602, 637, 667, 692, 701, 724, 749, 772, 786, 806, 826, 868, 876, 904, 908, 911, 924, 931, 957, 992, 1006, 1025, 1040, 1058, 1072, 1080, 1081, 1118, 1122, 1127, 1146, 1156, 1161, 1172, 1202, 1209, 1232, 1249, 1260, 1265, 1271, 1273, 1294, 1301, 1314, 1342, 1343, 1345, 1363, 1367, 1373, 1387, 1397, 1407, 1416, 1418, 1428, 1429, 1477, 1478, 1489, 1490, 1493, 1502, 1503, 1504, 1506, 1508, 1516, 1522, 1608, 3016, 3024, 3029, 3030, 3039, 3041, 3042, 3052, 3057, 3061, 3074, 3079, 3081, 3085, 3091, 3105, 3107, 3110, 3115, 3121, 3126, 3130, 3138, 3803
Zero-point energy: 991.0 kJ/mol
Entropy at 298.15 K (vibrations below 60 cm^-1 counted as 60): 629.2 J/(mol K)
Rotational constants (GHz): 0.328, 0.256, 0.176

CC[C@H](O)Cn1c(S[C@@H]2CCCS2)nc2c1C[C@H](C)C2, C15H24N2OS2

Vibrational wavenumbers, cm⁻¹: 32, 34, 38, 47, 56, 75, 77, 98, 114, 137, 178, 193, 195, 214, 220, 237, 249, 254, 270, 324, 331, 356, 366, 372, 401, 448, 469, 494, 524, 552, 567, 581, 657, 673, 696, 698, 702, 747, 784, 786, 819, 833, 868, 874, 902, 913, 914, 929, 940, 962, 991, 1006, 1037, 1040, 1058, 1060, 1085, 1101, 1117, 1131, 1150, 1155, 1158, 1171, 1172, 1193, 1202, 1228, 1241, 1260, 1263, 1272, 1287, 1299, 1307, 1310, 1340, 1344, 1358, 1368, 1370, 1384, 1392, 1406, 1416, 1416, 1424, 1432, 1445, 1478, 1484, 1485, 1488, 1495, 1502, 1504, 1504, 1505, 1508, 1517, 1520, 1634, 3011, 3019, 3024, 3027, 3028, 3042, 3043, 3043, 3056, 3058, 3065, 3066, 3070, 3089, 3104, 3107, 3109, 3109, 3113, 3115, 3131, 3134, 3136, 3716
Zero-point energy: 990.7 kJ/mol
Entropy at 298.15 K (vibrations below 60 cm^-1 counted as 60): 635.5 J/(mol K)
Rotational constants (GHz): 0.363, 0.193, 0.143